Computed bond dissociation enthalpy by substituent (isolated molecules, 298.15 K, ±2 kJ/mol)

substituent     molecule                  product                           bond dissociation enthalpy (kJ/mol)
methylsulfonyl  C#Cc1csc(S(C)(=O)=O)n1    C#Cc1[c]sc(S(C)(=O)=O)n1 + [H]    499.5
tert-butyl      C#Cc1csc(C(C)(C)C)n1      C#Cc1[c]sc(C(C)(C)C)n1 + [H]      497.5
acetyl          C#Cc1csc(C(C)=O)n1        C#Cc1[c]sc(C(C)=O)n1 + [H]        498.4
carbamoyl       C#Cc1csc(C(N)=O)n1        C#Cc1[c]sc(C(N)=O)n1 + [H]        499.6
benzyl          C#Cc1csc(Cc2ccccc2)n1     C#Cc1[c]sc(Cc2ccccc2)n1 + [H]     497.9
nitro           C#Cc1csc([N+](=O)[O-])n1  C#Cc1[c]sc([N+](=O)[O-])n1 + [H]  498.8
methylthio      C#Cc1csc(SC)n1            C#Cc1[c]sc(SC)n1 + [H]            498.9
ethynyl         C#Cc1csc(C#C)n1           C#Cc1[c]sc(C#C)n1 + [H]           498.2
carboxy         C#Cc1csc(C(=O)O)n1        C#Cc1[c]sc(C(=O)O)n1 + [H]        500.6
acetoxy         C#Cc1csc(OC(C)=O)n1       C#Cc1[c]sc(OC(C)=O)n1 + [H]       498.4
methoxy         C#Cc1csc(OC)n1            C#Cc1[c]sc(OC)n1 + [H]            499.3
dimethylamino   C#Cc1csc(N(C)C)n1         C#Cc1[c]sc(N(C)C)n1 + [H]         499.0
fluoro          C#Cc1csc(F)n1             C#Cc1[c]sc(F)n1 + [H]             500.1
cyclopropyl     C#Cc1csc(C2CC2)n1         C#Cc1[c]sc(C2CC2)n1 + [H]         499.0
bromo           C#Cc1csc(Br)n1            C#Cc1[c]sc(Br)n1 + [H]            498.5
hydroxy         C#Cc1csc(O)n1             C#Cc1[c]sc(O)n1 + [H]             500.1
vinyl           C#Cc1csc(C=C)n1           C#Cc1[c]sc(C=C)n1 + [H]           498.2
ethyl           C#Cc1csc(CC)n1            C#Cc1[c]sc(CC)n1 + [H]            498.5
phenyl          C#Cc1csc(-c2ccccc2)n1     C#Cc1[c]sc(-c2ccccc2)n1 + [H]     498.9
hydroxymethyl   C#Cc1csc(CO)n1            C#Cc1[c]sc(CO)n1 + [H]            499.7